Calculated forces (eV/Å, ±0.009) and positions (Å), distorted molecules. Atoms in the order of the SMILES, hydrogens last

**O=C(Cc1ccc(Cl)cc1)/N=C/C1CC1**

Energy above the relaxed shape: 0.34 eV

27
forces, positions
O -0.84 0.50 -0.87 -0.45 2.69 -1.63
C 0.11 0.45 1.15 0.34 2.02 -1.03
C -0.33 -1.06 -1.71 1.51 1.35 -1.66
C 1.04 1.66 0.79 1.29 -0.17 -1.59
C 0.38 -2.47 0.77 1.98 -0.85 -0.62
C -0.60 1.13 -0.95 1.79 -2.26 -0.45
C 0.76 1.19 0.53 0.86 -2.91 -1.30
Cl -0.08 -0.69 0.10 0.57 -4.58 -1.13
C 0.28 0.25 0.37 0.15 -2.19 -2.26
C -0.79 0.03 -0.79 0.39 -0.83 -2.39
N 2.15 0.51 -0.62 0.28 1.91 0.38
C -2.45 -1.16 -1.32 -0.75 1.42 0.88
C -1.34 -0.58 2.11 -0.96 1.21 2.27
C 0.86 0.66 -0.24 -2.42 1.31 2.84
C 0.56 -0.50 0.10 -1.79 -0.01 2.72
H -0.07 -0.06 0.53 1.55 1.67 -2.72
H 0.30 -0.05 0.39 2.43 1.64 -1.19
H -0.27 0.07 -0.17 2.71 -0.37 0.02
H -0.02 -0.08 0.02 2.34 -2.81 0.29
H -0.20 -0.29 -0.24 -0.58 -2.67 -2.87
H 0.05 -0.20 0.07 -0.17 -0.25 -3.13
H 0.54 0.22 0.50 -1.59 1.08 0.21
H 0.18 0.15 0.22 -0.16 1.50 2.92
H -0.05 -0.12 -0.25 -2.49 1.78 3.81
H -0.12 0.04 0.06 -3.16 1.58 2.11
H -0.04 0.44 -0.55 -1.48 -0.55 3.62
H -0.03 -0.04 -0.01 -2.13 -0.65 1.92

**CC#CC[C@H](CO)[Si](C)(C)C**

Energy above the relaxed shape: 0.44 eV

29
forces, positions
C 0.42 -0.24 -0.93 -3.15 1.21 -2.00
C 1.52 -0.83 0.18 -1.87 0.53 -1.92
C -1.67 0.95 -0.52 -0.80 -0.04 -1.81
C 1.33 -0.68 1.47 0.47 -0.70 -1.74
C -1.29 0.72 0.14 0.85 -1.05 -0.24
C -0.46 -0.67 -1.52 -0.11 -2.09 0.33
O 0.78 1.88 0.32 0.11 -3.34 -0.44
Si -0.17 -1.18 -0.63 0.94 0.50 0.94
C 0.40 1.80 -0.09 1.63 1.89 -0.05
C 1.61 1.74 1.95 -0.76 0.88 1.61
C -0.03 -1.61 0.03 2.10 0.05 2.32
H -0.49 0.49 1.11 -3.47 1.49 -1.03
H -0.41 -0.34 -0.15 -3.89 0.57 -2.44
H -0.01 0.33 -0.02 -3.07 2.08 -2.64
H -0.31 -0.16 -0.28 1.28 -0.04 -2.09
H -0.05 0.29 -0.16 0.49 -1.65 -2.28
H 0.58 -0.27 -0.14 1.83 -1.49 -0.22
H 0.87 -0.08 0.01 -1.18 -1.78 0.22
H 0.20 -0.08 0.60 0.07 -2.29 1.37
H -1.02 -0.93 0.33 -0.58 -3.92 -0.19
H -0.02 -1.14 -1.00 1.72 2.81 0.64
H -0.67 0.10 0.43 2.63 1.68 -0.48
H 0.36 -0.20 0.60 0.96 2.18 -0.90
H -1.09 0.29 -1.16 -1.42 1.14 0.84
H -0.17 -1.43 -1.00 -0.68 1.80 2.31
H -0.26 -0.42 0.26 -1.16 0.07 2.20
H 0.04 0.60 -0.35 1.73 -0.84 2.88
H 0.17 0.78 0.65 2.21 0.84 3.02
H -0.16 0.28 -0.10 3.09 -0.26 1.97

**CC(=O)C[C@H]1C[C@H]1C=O**

Energy above the relaxed shape: 0.50 eV

19
forces, positions
C 0.65 -0.46 0.27 -1.83 0.83 1.98
C -8.05 5.34 -5.85 -0.74 -0.11 1.38
O 6.70 -4.42 4.94 0.05 -0.63 1.96
C 0.51 -0.35 0.54 -0.91 -0.18 -0.18
C -0.13 0.03 -0.19 0.17 -1.04 -0.78
C 0.04 -0.05 -0.04 0.80 -0.67 -2.08
C 0.04 0.00 0.00 1.61 -0.54 -0.81
C 0.02 0.00 -0.02 1.90 0.80 -0.26
O 0.01 0.01 0.01 1.28 1.80 -0.54
H -0.15 0.13 0.11 -1.70 0.81 3.06
H 0.12 -0.13 -0.06 -2.84 0.51 1.72
H 0.13 -0.08 -0.04 -1.71 1.85 1.61
H 0.04 0.02 0.18 -0.88 0.82 -0.60
H 0.02 -0.03 0.16 -1.89 -0.60 -0.43
H 0.01 -0.01 -0.02 0.10 -2.09 -0.56
H 0.02 0.02 0.00 1.09 -1.45 -2.77
H -0.01 -0.01 0.01 0.49 0.27 -2.52
H 0.01 0.01 0.00 2.37 -1.29 -0.61
H 0.00 0.00 0.00 2.72 0.84 0.47

**CCCOC(=O)/C=C\C#N**

Energy above the relaxed shape: 2.65 eV

19
forces, positions
C 0.03 0.01 0.01 0.42 -2.31 -0.49
C 0.04 -0.04 0.02 1.41 -1.24 -0.94
C -0.05 -0.16 -0.16 1.53 -0.11 0.05
O 1.67 -1.18 -0.46 0.23 0.53 0.13
C 2.54 -2.44 -1.13 0.16 1.55 0.98
O -0.95 0.28 -0.10 1.08 1.97 1.65
C 4.15 10.20 9.49 -1.17 1.91 0.85
C -6.90 -3.13 -4.61 -2.29 1.76 0.40
C -1.34 -0.79 -1.03 -2.39 0.67 -0.51
N 0.13 -0.04 0.01 -2.58 -0.20 -1.26
H 0.00 0.00 0.00 0.40 -3.14 -1.20
H -0.01 0.00 -0.01 0.71 -2.72 0.48
H -0.01 -0.01 0.00 -0.58 -1.91 -0.42
H 0.00 -0.02 -0.02 2.40 -1.67 -1.06
H 0.00 0.01 -0.01 1.11 -0.84 -1.91
H -0.01 0.01 0.01 1.80 -0.46 1.04
H 0.00 0.02 0.00 2.26 0.64 -0.26
H 0.32 -2.96 -2.30 -1.25 3.01 1.71
H 0.38 0.23 0.29 -3.22 2.31 0.55

**C=CO[C@H](/C=C\N)[C@@H]1CO1**

Energy above the relaxed shape: 11.34 eV

21
forces, positions
C 35.41 0.59 -7.65 0.72 -2.47 -1.14
C -41.65 2.38 10.22 -0.29 -2.34 -0.91
O -1.21 -0.85 -1.49 -1.09 -1.42 -0.14
C 2.68 -0.07 -5.76 -0.60 -0.16 0.10
C 9.32 -0.24 11.43 0.30 -0.32 1.08
C -8.42 -3.92 -4.74 1.60 0.52 1.54
N 10.28 -3.56 6.27 1.86 1.52 0.63
C 3.50 2.71 -7.80 -1.58 0.88 0.25
C 9.13 -5.32 -3.76 -1.86 1.81 -0.90
O 1.82 -0.85 2.18 -1.01 2.32 0.00
H 0.12 -1.92 0.10 1.38 -1.54 -1.07
H 2.00 -2.57 -1.96 0.85 -3.30 -1.68
H 2.76 0.99 -0.04 -1.24 -3.07 -1.07
H -1.98 0.92 0.29 0.21 0.01 -0.76
H -0.04 1.90 -1.71 0.17 -1.21 1.85
H 0.86 0.21 0.40 2.17 0.09 2.32
H -6.50 4.42 -3.09 1.15 1.91 0.27
H -1.61 0.61 -2.12 2.65 2.01 1.15
H -4.09 0.28 6.03 -1.96 0.88 1.11
H -1.85 -0.27 3.08 -1.35 1.71 -2.04
H -10.55 4.56 0.13 -2.69 2.14 -0.77

**C#CCCOC(=O)CC(N)=O**

Energy above the relaxed shape: 0.28 eV

20
forces, positions
C 1.16 -0.15 -2.34 1.47 -1.13 -4.29
C -0.78 0.16 2.09 0.85 -1.02 -3.28
C -0.14 -0.74 -1.27 0.19 -0.92 -1.96
C 0.09 -0.93 -0.29 1.18 -1.00 -0.83
O 0.09 -0.29 0.37 0.50 -1.01 0.43
C 0.26 1.95 -1.72 0.16 0.18 0.92
O -0.19 -1.25 0.88 0.36 1.23 0.31
C 2.02 -1.55 1.27 -0.49 0.07 2.25
C 0.04 2.74 -0.65 -1.56 1.01 2.62
N 1.39 -1.16 -0.85 -1.46 2.29 2.14
O -1.19 -0.91 1.05 -2.41 0.71 3.41
H -0.43 0.05 0.93 1.97 -1.21 -5.25
H -0.01 0.05 0.14 -0.52 -1.75 -1.89
H -0.21 0.52 0.19 -0.38 -0.01 -1.93
H 0.52 0.48 0.22 1.85 -0.17 -0.90
H -0.22 0.54 0.12 1.72 -1.96 -0.88
H -0.03 0.25 0.12 -0.84 -0.95 2.38
H -1.21 -0.15 -1.02 0.36 0.21 3.01
H -0.54 0.44 0.14 -2.19 2.92 2.35
H -0.64 -0.04 0.62 -0.80 2.47 1.37